Computed tautomers (isolated molecules, 298.15 K, ±3 kJ/mol):

tautomer A,tautomer B,ΔH (A to B) (kJ/mol),ΔG (A to B) (kJ/mol),B at equilibrium (%)
C=CCC=C(O)OC(O)=Cc1ccc(Cl)cc1,C=CCCC(=O)OC(=O)Cc1ccc(Cl)cc1,-168,-165,>99
C=CCCC(=O)OC(O)=Cc1ccc(Cl)cc1,C=CCCC(=O)OC(=O)Cc1ccc(Cl)cc1,-58,-58,>99
C=CCC=C(O)OC(=O)Cc1ccc(Cl)cc1,C=CCCC(=O)OC(=O)Cc1ccc(Cl)cc1,-71,-72,>99